# Proton affinities, computed (isolated molecules, 298.15 K, from a machine-learned potential, ±0.5 kcal/mol)

## CCc1cc(O)ccc1C1CC1

ion formed: atom | proton affinity (kcal/mol)
- CCc1cc([OH2+])ccc1C1CC1: O | 183.3

## CC(C)C(=O)C=CC(O)CCl

- CC(C)C(=[OH+])C=CC(O)CCl: O | 206.4